# Vibrations, computed (gas phase, harmonic)

## F/C=C/[C@H](F)[C@H](CCc1csnn1)c1ccccc1, C14H14F2N2S

Vibrational wavenumbers, cm⁻¹: 22, 38, 44, 52, 68, 77, 88, 126, 152, 194, 223, 237, 258, 269, 301, 327, 374, 412, 450, 461, 512, 520, 559, 565, 614, 626, 632, 668, 706, 713, 768, 778, 789, 809, 855, 860, 874, 900, 928, 946, 958, 987, 989, 1002, 1007, 1018, 1025, 1049, 1058, 1089, 1106, 1138, 1150, 1172, 1176, 1186, 1204, 1227, 1243, 1260, 1281, 1300, 1321, 1334, 1343, 1351, 1358, 1366, 1387, 1400, 1424, 1483, 1487, 1501, 1533, 1543, 1630, 1651, 1731, 3024, 3047, 3053, 3061, 3094, 3103, 3163, 3182, 3190, 3198, 3199, 3208, 3212, 3259
Zero-point energy: 160.5 kcal/mol
Entropy at 298.15 K (vibrations below 60 cm^-1 counted as 60): 565.8 J/(mol K)
Rotational constants (GHz): 0.511, 0.241, 0.217

## F/C=C/[C@H](F)[C@@H](CCc1csnn1)c1ccccc1, C14H14F2N2S

Vibrational wavenumbers, cm⁻¹: 20, 27, 34, 42, 52, 59, 90, 129, 143, 195, 214, 234, 242, 282, 309, 337, 402, 412, 437, 468, 485, 522, 548, 562, 604, 618, 628, 641, 701, 715, 775, 775, 796, 808, 848, 862, 878, 899, 928, 941, 955, 990, 998, 1008, 1017, 1023, 1038, 1051, 1083, 1105, 1108, 1140, 1145, 1168, 1173, 1176, 1201, 1220, 1229, 1263, 1279, 1290, 1328, 1336, 1346, 1350, 1366, 1369, 1386, 1396, 1405, 1485, 1488, 1495, 1533, 1542, 1632, 1652, 1733, 3031, 3042, 3053, 3056, 3099, 3119, 3169, 3170, 3186, 3191, 3195, 3207, 3212, 3256
Zero-point energy: 160.3 kcal/mol
Entropy at 298.15 K (vibrations below 60 cm^-1 counted as 60): 570.6 J/(mol K)
Rotational constants (GHz): 0.444, 0.227, 0.193

## F/C=C\[C@H](F)[C@@H](CCc1csnn1)c1ccccc1, C14H14F2N2S

Vibrational wavenumbers, cm⁻¹: 25, 28, 41, 58, 66, 70, 86, 117, 143, 174, 220, 231, 249, 297, 318, 341, 410, 427, 443, 470, 522, 524, 559, 580, 608, 626, 631, 696, 704, 712, 771, 777, 781, 792, 813, 859, 890, 900, 926, 933, 960, 988, 989, 1000, 1006, 1018, 1039, 1048, 1056, 1071, 1098, 1120, 1139, 1146, 1173, 1186, 1202, 1221, 1239, 1254, 1279, 1290, 1324, 1344, 1347, 1353, 1366, 1377, 1391, 1395, 1435, 1482, 1488, 1500, 1533, 1542, 1631, 1652, 1730, 3020, 3044, 3052, 3088, 3091, 3109, 3164, 3177, 3185, 3195, 3196, 3207, 3233, 3260
Zero-point energy: 160.5 kcal/mol
Entropy at 298.15 K (vibrations below 60 cm^-1 counted as 60): 566.7 J/(mol K)
Rotational constants (GHz): 0.573, 0.252, 0.209

## F/C=C/c1ccsc1, C6H5FS

Vibrational wavenumbers, cm⁻¹: 59, 144, 150, 342, 364, 403, 464, 628, 634, 694, 743, 785, 838, 854, 886, 896, 936, 958, 1106, 1132, 1195, 1275, 1287, 1338, 1432, 1454, 1570, 1718, 3188, 3216, 3227, 3245, 3256
Zero-point energy: 57.8 kcal/mol
Entropy at 298.15 K (vibrations below 60 cm^-1 counted as 60): 359.6 J/(mol K)
Rotational constants (GHz): 6.690, 0.797, 0.712

## FCC1(S)CCC1, C5H9FS

Vibrational wavenumbers, cm⁻¹: 130, 141, 215, 238, 278, 312, 346, 408, 634, 671, 785, 805, 873, 909, 936, 949, 982, 1048, 1081, 1150, 1156, 1214, 1227, 1256, 1266, 1276, 1300, 1313, 1406, 1475, 1486, 1504, 1510, 2689, 3054, 3069, 3072, 3087, 3116, 3126, 3132, 3149
Zero-point energy: 82.6 kcal/mol
Entropy at 298.15 K (vibrations below 60 cm^-1 counted as 60): 357.2 J/(mol K)
Rotational constants (GHz): 2.638, 1.984, 1.399